# Calculated geometry and vibrations (gas phase, Å, at the energy minimum)

## COC(=O)[C@@H]1OC[C@H](N(C)C)[C@@H]1NC(=O)c1cc(C)ns1, C13H19N3O4S

40
C13H19N3O4S
C 4.176 0.542 1.461
O 3.039 -0.049 2.102
C 2.338 -0.873 1.318
O 2.678 -1.245 0.228
C 1.034 -1.250 1.992
O 0.730 -2.609 1.739
C -0.627 -2.743 1.349
C -1.304 -1.429 1.732
N -2.489 -1.147 0.944
C -3.463 -2.223 1.063
C -3.093 0.114 1.353
C -0.166 -0.427 1.489
N -0.131 -0.128 0.077
C 0.572 0.925 -0.400
O 1.273 1.631 0.308
C 0.446 1.170 -1.859
C 0.790 2.326 -2.505
C 0.539 2.221 -3.899
C 0.800 3.302 -4.897
N 0.041 1.063 -4.301
S -0.135 0.055 -3.015
H 4.856 -0.229 1.111
H 3.839 1.148 0.624
H 4.648 1.159 2.217
H 1.143 -1.088 3.067
H -1.045 -3.607 1.862
H -0.696 -2.900 0.268
H -1.528 -1.434 2.811
H -3.048 -3.153 0.683
H -3.781 -2.379 2.105
H -4.341 -1.975 0.470
H -3.972 0.304 0.740
H -3.399 0.102 2.408
H -2.392 0.933 1.204
H -0.252 0.496 2.062
H -0.883 -0.524 -0.470
H 1.199 3.188 -2.002
H 0.535 2.957 -5.892
H 1.853 3.584 -4.888
H 0.216 4.191 -4.662

Frequencies (harmonic, cm-1): 20, 22, 28, 52, 70, 72, 81, 103, 123, 133, 145, 156, 167, 197, 221, 225, 237, 254, 262, 281, 290, 311, 338, 362, 378, 408, 416, 453, 489, 504, 546, 553, 584, 634, 656, 706, 726, 747, 762, 830, 842, 843, 870, 878, 922, 948, 968, 970, 988, 1015, 1036, 1055, 1062, 1070, 1091, 1098, 1116, 1129, 1163, 1172, 1187, 1201, 1207, 1218, 1225, 1243, 1256, 1262, 1300, 1314, 1325, 1344, 1354, 1385, 1395, 1405, 1415, 1418, 1443, 1446, 1477, 1478, 1493, 1496, 1498, 1498, 1502, 1508, 1512, 1519, 1531, 1538, 1590, 1724, 1814, 2946, 2958, 2963, 3020, 3048, 3049, 3067, 3088, 3092, 3093, 3106, 3115, 3134, 3139, 3153, 3155, 3181, 3233, 3556
Zero-point energy: 852 kJ/mol
Entropy at 298.15 K (vibrations below 60 cm^-1 counted as 60): 643.8 J/(mol K)
Rotational constants (GHz): 0.361, 0.215, 0.157

## C=C[C@@H](C#N)C[C@H](C=C)OC(C)=O, C10H13NO2

26
C10H13NO2
C -2.232 -1.472 -1.019
C -1.113 -1.379 -1.732
C 0.255 -1.627 -1.156
C 0.964 -2.639 -1.948
N 1.531 -3.416 -2.590
C 1.103 -0.344 -1.100
C 0.492 0.711 -0.199
C 1.327 1.949 -0.137
C 0.842 3.164 -0.379
O 0.421 0.116 1.120
C -0.556 0.586 1.928
C -0.449 -0.022 3.294
O -1.383 1.387 1.582
H -2.211 -1.761 0.023
H -3.196 -1.259 -1.458
H -1.147 -1.088 -2.776
H 0.149 -2.017 -0.142
H 2.105 -0.590 -0.745
H 1.203 0.073 -2.103
H -0.520 0.959 -0.514
H 2.371 1.810 0.124
H -0.203 3.308 -0.619
H 1.472 4.040 -0.336
H 0.411 0.410 3.803
H -0.286 -1.095 3.223
H -1.350 0.193 3.857

Frequencies (harmonic, cm-1): 22, 44, 56, 63, 76, 82, 95, 135, 171, 202, 218, 284, 323, 345, 391, 399, 450, 495, 537, 574, 606, 629, 681, 722, 819, 882, 932, 952, 962, 964, 1000, 1012, 1013, 1018, 1045, 1070, 1077, 1113, 1152, 1197, 1238, 1269, 1286, 1314, 1321, 1329, 1339, 1372, 1400, 1412, 1461, 1470, 1480, 1484, 1488, 1695, 1697, 1803, 2290, 3053, 3065, 3075, 3100, 3113, 3140, 3147, 3148, 3158, 3162, 3181, 3244, 3244
Zero-point energy: 555 kJ/mol
Entropy at 298.15 K (vibrations below 60 cm^-1 counted as 60): 516.2 J/(mol K)
Rotational constants (GHz): 1.050, 0.506, 0.435